# Computed conformers (isolated molecules, atoms numbered as in the SMILES, hydrogens last, machine-learned potential, ±0.4 kJ/mol)

## C=CC(C)(C)CNC(C)=O

| conformer | shape | energy above the lowest (kJ/mol) |
| --- | --- | --- |
| 1 | C1-C2-C3-C4 -130°; C2-C3-C6-N7 -63°; C3-C6-N7-C8 -103°; C6-N7-C8-C9 173° | 0.00 |
| 2 | C1-C2-C3-C4 -129°; C2-C3-C6-N7 -63°; C3-C6-N7-C8 -106°; C6-N7-C8-C9 178° | 0.41 |
| 3 | C1-C2-C3-C4 -123°; C2-C3-C6-N7 177°; C3-C6-N7-C8 -101°; C6-N7-C8-C9 -180° | 4.56 |
| 4 | C1-C2-C3-C4 126°; C2-C3-C6-N7 -57°; C3-C6-N7-C8 -102°; C6-N7-C8-C9 -180° | 4.64 |
| 5 | C1-C2-C3-C4 2°; C2-C3-C6-N7 -175°; C3-C6-N7-C8 -101°; C6-N7-C8-C9 -179° | 5.60 |

## C=CC(C)(C)Cc1ccccc1

| conformer | shape | energy above the lowest (kJ/mol) |
| --- | --- | --- |
| 1 | C1-C2-C3-C4 124°; C2-C3-C6-C7 68°; C3-C6-C7-C8 -84° | 0.00 |
| 2 | C1-C2-C3-C4 4°; C2-C3-C6-C7 -59°; C3-C6-C7-C8 -91° | 0.41 |
| 3 | C1-C2-C3-C4 -3°; C2-C3-C6-C7 178°; C3-C6-C7-C8 -89° | 0.56 |
| 4 | C1-C2-C3-C4 -121°; C2-C3-C6-C7 -180°; C3-C6-C7-C8 -90° | 1.89 |

## C=CCC(C)(C)C(C)=O

| conformer | shape | energy above the lowest (kJ/mol) |
| --- | --- | --- |
| 1 | C1-C2-C3-C4 -115°; C2-C3-C4-C5 -180°; C3-C4-C7-C8 159° | 0.00 |
| 2 | C1-C2-C3-C4 125°; C2-C3-C4-C5 64°; C3-C4-C7-C8 -50° | 1.31 |
| 3 | C1-C2-C3-C4 -122°; C2-C3-C4-C5 -179°; C3-C4-C7-C8 -50° | 2.02 |
| 4 | C1-C2-C3-C4 -115°; C2-C3-C4-C5 63°; C3-C4-C7-C8 -164° | 3.77 |
| 5 | C1-C2-C3-C4 -114°; C2-C3-C4-C5 61°; C3-C4-C7-C8 -80° | 3.79 |

## C=CCC(C)(C)C(N)=O

| conformer | shape | energy above the lowest (kJ/mol) |
| --- | --- | --- |
| 1 | C1-C2-C3-C4 -117°; C2-C3-C4-C5 64°; C3-C4-C7-N8 127°; C4-C7-N8-H21 -5° | 0.00 |
| 2 | C1-C2-C3-C4 -129°; C2-C3-C4-C5 -171°; C3-C4-C7-N8 -10°; C4-C7-N8-H21 -17° | 3.61 |
| 3 | C1-C2-C3-C4 113°; C2-C3-C4-C5 58°; C3-C4-C7-N8 123°; C4-C7-N8-H21 1° | 4.51 |
| 4 | C1-C2-C3-C4 -122°; C2-C3-C4-C5 63°; C3-C4-C7-N8 -58°; C4-C7-N8-H21 -172° | 5.07 |

## C=CCC(C)(C)CN

| conformer | shape | energy above the lowest (kJ/mol) |
| --- | --- | --- |
| 1 | C1-C2-C3-C4 -121°; C2-C3-C4-C5 174°; C3-C4-C7-N8 54°; C4-C7-N8-H22 -81° | 0.00 |
| 2 | C1-C2-C3-C4 -110°; C2-C3-C4-C5 68°; C3-C4-C7-N8 -55°; C4-C7-N8-H22 -72° | 1.11 |
| 3 | C1-C2-C3-C4 114°; C2-C3-C4-C5 57°; C3-C4-C7-N8 -64°; C4-C7-N8-H22 -78° | 2.50 |
| 4 | C1-C2-C3-C4 -114°; C2-C3-C4-C5 60°; C3-C4-C7-N8 -62°; C4-C7-N8-H22 -76° | 3.15 |
| 5 | C1-C2-C3-C4 -115°; C2-C3-C4-C5 -60°; C3-C4-C7-N8 -180°; C4-C7-N8-H22 59° | 3.62 |

## C=CCC(C)(C)F

| conformer | shape | energy above the lowest (kJ/mol) |
| --- | --- | --- |
| 1 | C1-C2-C3-C4 -122°; C2-C3-C4-C5 57° | 0.00 |
| 2 | C1-C2-C3-C4 -115°; C2-C3-C4-C5 -63° | 0.91 |
| 3 | C1-C2-C3-C4 -113°; C2-C3-C4-C5 -54° | 4.35 |
| 4 | C1-C2-C3-C4 -23°; C2-C3-C4-C5 177° | 10.87 |
| 5 | C1-C2-C3-C4 0°; C2-C3-C4-C5 66° | 12.88 |